Enthalpies of isomers (computed, gas phase, 298.15 K)

C15H26ClN3Si (±1.3 kJ/mol):

{"isomer": "C[Si](C)(C)[C@@H]1CCC[C@](Cl)([C@@H](N)Nc2ccccc2)N1", "delta_h_relative_to_the_lowest_isomer_listed_kj_per_mol": 0.0}
{"isomer": "C[Si](C)(C)[C@@H]1CCC[C@](Cl)([C@H](N)Nc2ccccc2)N1", "delta_h_relative_to_the_lowest_isomer_listed_kj_per_mol": 12.5}
{"isomer": "C[Si](C)(C)[C@@H]1CCC[C@@](Cl)([C@H](N)Nc2ccccc2)N1", "delta_h_relative_to_the_lowest_isomer_listed_kj_per_mol": 14.0}
{"isomer": "C[Si](C)(C)[C@@H]1CCC[C@@](Cl)([C@@H](N)Nc2ccccc2)N1", "delta_h_relative_to_the_lowest_isomer_listed_kj_per_mol": 25.0}

C8H10O (±0.8 kJ/mol):

{"isomer": "C=C/C(=C\\C=O)C1CC1", "delta_h_relative_to_the_lowest_isomer_listed_kj_per_mol": 0.0}
{"isomer": "C=C/C(=C/C=O)C1CC1", "delta_h_relative_to_the_lowest_isomer_listed_kj_per_mol": 0.7}

C14H21BClN5O3 (±1.4 kJ/mol):

{"isomer": "NC(=O)[C@@H]1CCC[C@@]2(Cl)CCC[C@@H](/C=N/c3ncn(B(O)O)n3)[C@H]12", "delta_h_relative_to_the_lowest_isomer_listed_kj_per_mol": 0.0}
{"isomer": "NC(=O)[C@@H]1CCC[C@@]2(Cl)CCC[C@@H](/C=N\\c3ncn(B(O)O)n3)[C@H]12", "delta_h_relative_to_the_lowest_isomer_listed_kj_per_mol": 26.0}
{"isomer": "NC(=O)[C@@H]1CCC[C@@]2(Cl)CCC[C@H](/C=N\\c3ncn(B(O)O)n3)[C@@H]12", "delta_h_relative_to_the_lowest_isomer_listed_kj_per_mol": 40.1}
{"isomer": "NC(=O)[C@@H]1CCC[C@@]2(Cl)CCC[C@H](/C=N/c3ncn(B(O)O)n3)[C@H]12", "delta_h_relative_to_the_lowest_isomer_listed_kj_per_mol": 43.8}

C13H18BN3O5 (±1.3 kJ/mol):

{"isomer": "CNC(=O)[C@@H]1c2ccncc2[C@@](C)(B(O)O)N[C@H]1C(=O)OC", "delta_h_relative_to_the_lowest_isomer_listed_kj_per_mol": 0.0}
{"isomer": "CNC(=O)[C@@H]1c2ccncc2[C@](C)(B(O)O)N[C@@H]1C(=O)OC", "delta_h_relative_to_the_lowest_isomer_listed_kj_per_mol": 0.2}
{"isomer": "CNC(=O)[C@@H]1c2ccncc2[C@](C)(B(O)O)N[C@H]1C(=O)OC", "delta_h_relative_to_the_lowest_isomer_listed_kj_per_mol": 5.1}

C9H15NS (±0.9 kJ/mol):

{"isomer": "C1CS[C@@H]2N[C@@H]3CC[C@@H]3[C@@H]2C1", "delta_h_relative_to_the_lowest_isomer_listed_kj_per_mol": 0.0}
{"isomer": "C1CS[C@@H]2N[C@@H]3CC[C@H]3[C@@H]2C1", "delta_h_relative_to_the_lowest_isomer_listed_kj_per_mol": 89.2}
{"isomer": "C1CS[C@@H]2N[C@H]3CC[C@@H]3[C@H]2C1", "delta_h_relative_to_the_lowest_isomer_listed_kj_per_mol": 90.0}
{"isomer": "C1CS[C@@H]2N[C@@H]3CC[C@H]3[C@H]2C1", "delta_h_relative_to_the_lowest_isomer_listed_kj_per_mol": 119.6}

C9H15NO2 (±2 kJ/mol):

{"isomer": "C=CC1CCN(C(=O)OC)CC1", "delta_h_relative_to_the_lowest_isomer_listed_kj_per_mol": 0.0}
{"isomer": "CC(=O)N1CCO[C@@H](C2CC2)C1", "delta_h_relative_to_the_lowest_isomer_listed_kj_per_mol": 73.5}

C13H25N3O3 (±3 kJ/mol):

{"isomer": "CC[C@@]12NCNC[C@]1(OC)CC[C@@](C)(C(=O)O)CN2", "delta_h_relative_to_the_lowest_isomer_listed_kj_per_mol": 0.0}
{"isomer": "C[C@H]1CC[C@@H](OC(=O)[C@@H]2CC[C@@](N)(NO)NC2)CC1", "delta_h_relative_to_the_lowest_isomer_listed_kj_per_mol": 22.4}

C15H26N2O (±1.2 kJ/mol):

{"isomer": "CCO[C@@]1([C@@H](C)c2cnc[nH]2)CCC[C@H]1C(C)C", "delta_h_relative_to_the_lowest_isomer_listed_kj_per_mol": 0.0}
{"isomer": "CCO[C@@]1([C@H](C)c2cnc[nH]2)CCC[C@@H]1C(C)C", "delta_h_relative_to_the_lowest_isomer_listed_kj_per_mol": 1.0}
{"isomer": "CCO[C@@]1([C@H](C)c2cnc[nH]2)CCC[C@H]1C(C)C", "delta_h_relative_to_the_lowest_isomer_listed_kj_per_mol": 2.0}
{"isomer": "CCO[C@@]1([C@@H](C)c2cnc[nH]2)CCC[C@@H]1C(C)C", "delta_h_relative_to_the_lowest_isomer_listed_kj_per_mol": 8.5}